Conformers (calculated, gas phase, atoms numbered as in the SMILES, hydrogens last, machine-learned potential, ±0.4 kJ/mol)

O/N=C/[C@H]1C[C@]2(C(F)(F)F)CC[C@@H](Cl)[C@H]2C[C@H]1Cl:

conformer: shape | energy above the lowest (kJ/mol)
- 1: H19-O1-N2-C3 180°; N2-C3-C4-C5 65°; C5-C6-C7-F8 77°; C3 on C4 axial; C7 on C6 axial; C11 on C6 equatorial; C13 on C15 equatorial; Cl18 on C17 equatorial | 0.0
- 2: H19-O1-N2-C3 -180°; N2-C3-C4-C5 120°; C5-C6-C7-F8 -53° | 10.1
- 3: H19-O1-N2-C3 178°; N2-C3-C4-C5 8°; C5-C6-C7-F8 66° | 13.7

O/N=C/[C@H]1C[C@]2(C(F)(F)F)CC[C@@H](Cl)[C@@H]2C[C@@H]1Cl:

- 1: H19-O1-N2-C3 179°; N2-C3-C4-C5 -111°; C5-C6-C7-F8 -175° | 0.0
- 2: H19-O1-N2-C3 -180°; N2-C3-C4-C5 -141°; C5-C6-C7-F8 69°; C3 on C4 axial; C7 on C6 axial; C11 on C6 equatorial; C13 on C15 axial; Cl18 on C17 axial | 4.0
- 3: H19-O1-N2-C3 -179°; N2-C3-C4-C5 107°; C5-C6-C7-F8 -173°; C3 on C4 equatorial; C7 on C6 equatorial; C11 on C6 axial; C13 on C15 equatorial; Cl18 on C17 equatorial | 10.6

O/N=C/[C@H]1C[C@@]2(C(F)(F)F)CC[C@@H](Cl)[C@@H]2C[C@H]1Cl:

- 1: H19-O1-N2-C3 180°; N2-C3-C4-C5 123°; C5-C6-C7-F8 -66°; C3 on C4 equatorial; C7 on C6 axial; C11 on C6 equatorial; C13 on C15 equatorial; Cl18 on C17 axial | 0.0
- 2: H19-O1-N2-C3 179°; N2-C3-C4-C5 5°; C5-C6-C7-F8 54°; C3 on C4 equatorial; C7 on C6 axial; C11 on C6 equatorial; C13 on C15 equatorial; Cl18 on C17 axial | 1.1

N#Cc1cnc(N(N)Cc2c(NN)nnc3nc(NN)nnc23)[nH]1:

- 1: N5-C6-N7-N8 -170°; C6-N7-N8-H26 -131°; C6-N7-C9-C10 -61°; N7-C9-C10-C11 110°; C10-C11-N12-N13 -175°; hydrogen bond N8-H···N22 2.11 Å; hydrogen bond N12-H···N5 2.00 Å | 0.0
- 2: N5-C6-N7-N8 -169°; C6-N7-N8-H26 -142°; C6-N7-C9-C10 94°; N7-C9-C10-C11 -106°; C10-C11-N12-N13 173°; hydrogen bond N12-H···N5 2.02 Å | 3.7
- 3: N5-C6-N7-N8 -169°; C6-N7-N8-H26 -131°; C6-N7-C9-C10 -61°; N7-C9-C10-C11 110°; C10-C11-N12-N13 -175°; hydrogen bond N8-H···N22 2.10 Å; hydrogen bond N12-H···N5 1.99 Å | 10.4
- 4: N5-C6-N7-N8 170°; C6-N7-N8-H26 -113°; C6-N7-C9-C10 60°; N7-C9-C10-C11 -110°; C10-C11-N12-N13 -175°; hydrogen bond N8-H···N22 2.11 Å; hydrogen bond N12-H···N5 1.99 Å | 18.3

Cc1c(Br)cnnc1/C(=N/O)OC(C)(C)N:

- 1: N7-C8-C9-N10 -139°; C9-N10-O11-H21 179°; C8-C9-O12-C13 -93°; C9-O12-C13-C14 -14°; O12-C13-N16-H28 60° | 0.0
- 2: N7-C8-C9-N10 -150°; C9-N10-O11-H21 -3°; C8-C9-O12-C13 55°; C9-O12-C13-C14 138°; O12-C13-N16-H28 -64°; hydrogen bond N16-H···N7 2.19 Å | 0.3
- 3: N7-C8-C9-N10 -92°; C9-N10-O11-H21 -180°; C8-C9-O12-C13 -79°; C9-O12-C13-C14 -47°; O12-C13-N16-H28 -69° | 6.3
- 4: N7-C8-C9-N10 -70°; C9-N10-O11-H21 -180°; C8-C9-O12-C13 -74°; C9-O12-C13-C14 87°; O12-C13-N16-H28 59° | 9.3

CC[C@H](N)CSC:

- 1: C1-C2-C3-N4 -63°; C2-C3-N4-H14 -173°; C2-C3-C5-S6 -178°; C3-C5-S6-C7 69° | 0.0
- 2: C1-C2-C3-N4 -61°; C2-C3-N4-H14 -172°; C2-C3-C5-S6 -171°; C3-C5-S6-C7 -169° | 4.1
- 3: C1-C2-C3-N4 -177°; C2-C3-N4-H14 172°; C2-C3-C5-S6 176°; C3-C5-S6-C7 -98° | 5.3
- 4: C1-C2-C3-N4 -60°; C2-C3-N4-H14 62°; C2-C3-C5-S6 70°; C3-C5-S6-C7 98° | 5.7
- 5: C1-C2-C3-N4 -65°; C2-C3-N4-H14 178°; C2-C3-C5-S6 -68°; C3-C5-S6-C7 -74° | 6.5